A relaxed molecule, calculated positions (pm). Atoms in no particular order

atom x y z
H1 -403.0 35.8 -179.9
H2 22.1 -69.9 -93.5
C3 -0.5 4.7 -17.2
H4 480.9 -3.9 -57.5
C5 82.0 -16.3 105.6
O6 -218.9 21.3 -99.8
C7 -148.2 0.5 12.0
C8 215.6 -21.0 111.2
O9 -198.3 -18.6 120.0
H10 -392.5 -77.0 -41.7
O11 432.2 -15.4 25.0
H12 23.0 99.8 -65.1
H13 26.2 -28.8 197.5
O14 264.2 14.2 -120.4
H15 -391.3 97.8 -12.8
C16 -360.9 19.1 -81.5
H17 265.8 -36.8 205.5
C18 301.4 -5.3 -7.2

Bonds of each atom but hydrogen, with their lengths:
C3: H2 109.1, C5 149.4, C7 150.6, H12 109.0
C5: C3 149.4, C8 133.8, H13 108.2
O6: C7 133.9, C16 143.2
C7: C3 150.6, O6 133.9, O9 120.6
C8: C5 133.8, H17 108.0, C18 147.1
O9: C7 120.6
O11: H4 96.5, C18 135.1
O14: C18 120.7
C16: H1 108.3, O6 143.2, H10 108.7, H15 108.8
C18: C8 147.1, O11 135.1, O14 120.7

Double bonds: C5=C8, C7=O9, O14=C18

SMILES: COC(=O)C/C=C\C(=O)O

Atoms in the order of the SMILES: C16, O6, C7, O9, C3, C5, C8, C18, O14, O11